# Computed conformers (isolated molecules, atoms numbered as in the SMILES, hydrogens last, machine-learned potential, ±0.004 eV)

## COC(=O)CCC(=O)Oc1ccccc1

conformer: shape | energy above the lowest (eV)
- 1: C1-O2-C3-O4 -1°; O2-C3-C5-C6 -171°; C3-C5-C6-C7 64°; C5-C6-C7-O8 19°; C6-C7-O9-C10 177° | 0.000
- 2: C1-O2-C3-O4 1°; O2-C3-C5-C6 -176°; C3-C5-C6-C7 -57°; C5-C6-C7-O8 150°; C6-C7-O9-C10 172° | 0.038
- 3: C1-O2-C3-O4 1°; O2-C3-C5-C6 -174°; C3-C5-C6-C7 -176°; C5-C6-C7-O8 5°; C6-C7-O9-C10 -179° | 0.057
- 4: C1-O2-C3-O4 0°; O2-C3-C5-C6 179°; C3-C5-C6-C7 180°; C5-C6-C7-O8 0°; C6-C7-O9-C10 -180° | 0.057
- 5: C1-O2-C3-O4 0°; O2-C3-C5-C6 180°; C3-C5-C6-C7 -179°; C5-C6-C7-O8 -103°; C6-C7-O9-C10 -177° | 0.103

## COC(=O)CCC(=O)S

- 1: C1-O2-C3-O4 1°; O2-C3-C5-C6 168°; C3-C5-C6-C7 -67°; C5-C6-C7-O8 -14°; C6-C7-S9-H17 177° | 0.000
- 2: C1-O2-C3-O4 0°; O2-C3-C5-C6 180°; C3-C5-C6-C7 180°; C5-C6-C7-O8 -1°; C6-C7-S9-H17 180° | 0.034
- 3: C1-O2-C3-O4 -1°; O2-C3-C5-C6 -165°; C3-C5-C6-C7 68°; C5-C6-C7-O8 7°; C6-C7-S9-H17 2° | 0.036
- 4: C1-O2-C3-O4 2°; O2-C3-C5-C6 21°; C3-C5-C6-C7 62°; C5-C6-C7-O8 8°; C6-C7-S9-H17 -177° | 0.054

## COC(=O)CCC(=O)S(C)(=O)=O

- 1: C1-O2-C3-O4 0°; O2-C3-C5-C6 171°; C3-C5-C6-C7 -68°; C5-C6-C7-O8 -4°; C6-C7-S9-C10 -174° | 0.000
- 2: C1-O2-C3-O4 3°; O2-C3-C5-C6 -180°; C3-C5-C6-C7 -55°; C5-C6-C7-O8 142°; C6-C7-S9-C10 -173° | 0.024
- 3: C1-O2-C3-O4 1°; O2-C3-C5-C6 -170°; C3-C5-C6-C7 -60°; C5-C6-C7-O8 -39°; C6-C7-S9-C10 -144° | 0.032
- 4: C1-O2-C3-O4 -2°; O2-C3-C5-C6 -17°; C3-C5-C6-C7 -62°; C5-C6-C7-O8 -11°; C6-C7-S9-C10 176° | 0.050
- 5: C1-O2-C3-O4 0°; O2-C3-C5-C6 180°; C3-C5-C6-C7 -178°; C5-C6-C7-O8 84°; C6-C7-S9-C10 174° | 0.069

## COC(=O)CCC(=O)c1ccncc1

- 1: C1-O2-C3-O4 -1°; O2-C3-C5-C6 -164°; C3-C5-C6-C7 67°; C5-C6-C7-O8 7°; C6-C7-C9-C10 -2° | 0.000
- 2: C1-O2-C3-O4 -1°; O2-C3-C5-C6 -158°; C3-C5-C6-C7 67°; C5-C6-C7-O8 2°; C6-C7-C9-C10 -177° | 0.001
- 3: C1-O2-C3-O4 0°; O2-C3-C5-C6 -180°; C3-C5-C6-C7 180°; C5-C6-C7-O8 0°; C6-C7-C9-C10 180° | 0.030
- 4: C1-O2-C3-O4 1°; O2-C3-C5-C6 176°; C3-C5-C6-C7 -67°; C5-C6-C7-O8 -37°; C6-C7-C9-C10 -33° | 0.034
- 5: C1-O2-C3-O4 -3°; O2-C3-C5-C6 -23°; C3-C5-C6-C7 -61°; C5-C6-C7-O8 -4°; C6-C7-C9-C10 0° | 0.059